## Proton affinities of CCc1ccc(N(C)C)cn1 (computed, isolated molecules, 298.15 K, machine-learned potential, ±0.02 eV)

ion formed	atom	proton affinity (eV)
CCc1ccc(N(C)C)c[nH+]1	N	10.263
CCc1ccc([NH+](C)C)cn1	N	9.642